Conformers of Fc1ccc(C[C@@H](F)c2ccc(Cl)cc2)cc1 (calculated, gas phase, atoms numbered as in the SMILES, hydrogens last, ±0.4 kJ/mol)

conformer,shape,energy above the lowest (kJ/mol)
1,C4-C5-C6-C7 95°; C5-C6-C7-F8 174°; C6-C7-C9-C10 90°,0.00
2,C4-C5-C6-C7 81°; C5-C6-C7-F8 -65°; C6-C7-C9-C10 84°,0.37
3,C4-C5-C6-C7 82°; C5-C6-C7-F8 -67°; C6-C7-C9-C10 -95°,0.46
4,C4-C5-C6-C7 93°; C5-C6-C7-F8 64°; C6-C7-C9-C10 -94°,4.41